## Molecules in contact (calculated, gas phase, best geometry found, against the relaxed molecules far apart, ±0.1 kcal/mol)

pair,energy gained on contact (kcal/mol),closest contact
Br[C@@H]1C=CC1 with methane (C),1.2,H···H 2.47 Å
dimethyl sulfoxide (CS(C)=O) with nitrogen (N#N),1.4,H···N 2.95 Å
chloromethane (CCl) with butane (CCCC),2.1,H···H 2.51 Å
pyridine (c1ccncc1) with fluorine (FF),2.1,N···F 2.52 Å
C[SiH2]CC(=O)O with acetaldehyde (CC=O),7.7,H···O 2.43 Å
O/N=C(/O)C[SiH3] with ammonia (N),10.4,H···N 1.79 Å